Geometry (calculated, isolated molecules, Å, at the energy minimum)

CS[C@@H]1CC[C@@](NO)(P(C)C)C1, C8H18NOPS:

30
CS[C@@H]1CC[C@@](NO)(P(C)C)C1 C8H18NOPS
N -2.2401 -0.1716 -0.8490
H 0.3324 -2.0871 -2.5886
H -3.0025 1.3201 -1.7365
H 1.6248 0.6622 0.7155
H 1.8410 -1.6372 -0.5136
O -2.6404 1.2152 -0.8545
H 1.4854 -3.2281 0.1746
H -1.4096 -2.4313 -2.5403
C 0.5509 1.7446 -0.8023
H 0.9155 -0.1419 -1.7665
C -0.8266 -0.2515 -0.4579
C -0.5225 0.4512 0.8938
C 0.0565 0.4739 -1.4947
H -2.7864 -0.5687 -0.0890
P -0.5818 -2.0985 -0.2943
H -0.2195 2.5162 -0.8369
H 1.4673 2.1434 -1.2344
H -0.5050 0.6685 -2.4065
H 1.3363 -1.7952 1.1843
H -0.2495 -3.6828 -2.0842
H 1.9720 1.1221 3.2587
C 1.1913 -2.1788 0.1755
C -0.4555 -2.6133 -2.0492
H 1.3669 2.5765 4.0660
S 0.9541 2.6985 1.7437
C 0.7310 1.2888 0.6437
C 1.1447 1.8284 3.3091
H -1.3484 1.1234 1.1314
H -0.4123 -0.2556 1.7178
H 0.2298 1.3088 3.5842

Rotational constants (GHz): 1.058, 0.462, 0.389

Fc1cccc(C2CC2)c1, C9H9F:

19
Fc1cccc(C2CC2)c1 C9H9F
C 0.4367 -1.2139 2.1529
H -1.5439 0.7554 -3.4796
C -1.7130 0.3407 -1.3888
C 0.2992 0.0159 -0.1301
H 1.1961 0.6047 3.1757
C 0.3740 0.4888 -2.5058
H -0.5194 -1.6558 1.9149
C 1.0226 0.2250 -1.3047
F -3.0563 0.3990 -1.4193
H 1.1217 -1.8614 2.6776
H 2.0928 -0.2750 1.0388
H -0.4456 0.8055 2.4133
C 1.0167 -0.2621 1.1363
C 0.4808 0.2517 2.4493
H -1.7089 -0.0766 0.6941
H 2.1027 0.1825 -1.2744
C -1.0953 0.0757 -0.1828
C -1.0127 0.5505 -2.5628
H 0.9519 0.6495 -3.4046

Rotational constants (GHz): 2.490, 0.943, 0.723